**Bond strengths of N#CC(O)CCCl, calculated (gas phase, 298.15 K, ±0.019 eV)**

{"bond": "C-C", "radicals_formed": "[C]#N + O[CH]CCCl", "bond_dissociation_enthalpy_ev": 4.903}
{"bond": "C-O", "radicals_formed": "N#C[CH]CCCl + [OH] (hydroxyl radical)", "bond_dissociation_enthalpy_ev": 3.718}
{"bond": "C-C", "radicals_formed": "N#C[CH]O + [CH2]CCl", "bond_dissociation_enthalpy_ev": 3.398}
{"bond": "C-C", "radicals_formed": "[CH2]C(O)C#N + [CH2]Cl", "bond_dissociation_enthalpy_ev": 3.935}
{"bond": "C-Cl", "radicals_formed": "[CH2]CC(O)C#N + [Cl] (chlorine atom)", "bond_dissociation_enthalpy_ev": 3.671}
{"bond": "C-H", "radicals_formed": "N#C[C](O)CCCl + [H] (hydrogen atom)", "bond_dissociation_enthalpy_ev": 3.760}
{"bond": "O-H", "radicals_formed": "N#CC([O])CCCl + [H] (hydrogen atom)", "bond_dissociation_enthalpy_ev": 4.690}
{"bond": "C-H", "radicals_formed": "N#CC(O)[CH]CCl + [H] (hydrogen atom)", "bond_dissociation_enthalpy_ev": 4.345}
{"bond": "C-H", "radicals_formed": "N#CC(O)C[CH]Cl + [H] (hydrogen atom)", "bond_dissociation_enthalpy_ev": 4.264}